## Bond lengths and angles (calculated, gas phase, atoms numbered as in the SMILES, hydrogens last)

### C#CC/C(=N/CS(C)(=O)=O)OC

bond,length (Å)
C1#C2,1.204
C2-C3,1.462
C3-C4,1.508
C4=N5,1.272
N5-C6,1.442
C6-S7,1.792
S7-C8,1.765
S7=O9,1.434
S7=O10,1.436
C4-O11,1.343
O11-C12,1.429

angle,value (degrees)
C1-C2-C3,179.4
C2-C3-C4,112.8
C3-C4-N5,118.9
C3-C4-O11,119.0
N5-C4-O11,122.1
C4-N5-C6,116.3
N5-C6-S7,109.7
C6-S7-C8,103.0
C6-S7-O9,107.2
C6-S7-O10,108.6
C8-S7-O9,108.8
C8-S7-O10,107.8
O9-S7-O10,120.1
C4-O11-C12,118.3

### C[S@](=O)[P@@H]Cc1ccc(C(F)(F)F)cc1

bond,length (Å)
C1-S2,1.804
S2=O3,1.491
S2-P4,2.198
P4-C5,1.853
C5-C6,1.502
C6:C7,1.396
C7:C8,1.387
C8:C9,1.391
C9-C10,1.499
C10-F11,1.337
C10-F12,1.338
C10-F13,1.343
C9:C14,1.390
C14:C15,1.390
C15:C6,1.395

angle,value (degrees)
C1-S2-O3,107.0
C1-S2-P4,96.1
O3-S2-P4,109.1
S2-P4-C5,96.9
P4-C5-C6,112.1
C5-C6-C7,120.8
C5-C6-C15,120.2
C7-C6-C15,119.0
C6-C7-C8,120.8
C7-C8-C9,119.6
C8-C9-C10,119.7
C8-C9-C14,120.3
C10-C9-C14,120.0
C9-C10-F11,112.1

### N/C(=C/[SiH3])C1CC1

bond,length (Å)
N1-C2,1.387
C2=C3,1.349
C3-Si4,1.840
C2-C5,1.492
C5-C6,1.506
C6-C7,1.503
C7-C5,1.501

angle,value (degrees)
N1-C2-C3,123.3
N1-C2-C5,113.7
C3-C2-C5,123.1
C2-C3-Si4,125.0
C2-C5-C6,119.8
C2-C5-C7,120.8
C6-C5-C7,60.0
C5-C6-C7,59.9
C6-C7-C5,60.2

### N/C(=C\[SiH3])C1CC1

bond,length (Å)
N1-C2,1.387
C2=C3,1.350
C3-Si4,1.839
C2-C5,1.488
C5-C6,1.510
C6-C7,1.502
C7-C5,1.495

angle,value (degrees)
N1-C2-C3,123.7
N1-C2-C5,112.7
C3-C2-C5,123.6
C2-C3-Si4,125.6
C2-C5-C6,118.9
C2-C5-C7,121.8
C6-C5-C7,60.0
C5-C6-C7,59.5
C6-C7-C5,60.5

### COC[P@H]CC(C)C

bond,length (Å)
C1-O2,1.411
O2-C3,1.411
C3-P4,1.843
P4-C5,1.849
C5-C6,1.531
C6-C7,1.524
C6-C8,1.524

angle,value (degrees)
C1-O2-C3,111.5
O2-C3-P4,112.5
C3-P4-C5,99.8
P4-C5-C6,113.3
C5-C6-C7,109.9
C5-C6-C8,111.9
C7-C6-C8,110.4

### NC[C@H](Nc1ccc2c(c1)NC[C@H](C=O)C2)C(F)(F)F

bond,length (Å)
N1-C2,1.460
C2-C3,1.533
C3-N4,1.434
N4-C5,1.392
C5:C6,1.402
C6:C7,1.383
C7:C8,1.394
C8:C9,1.399
C9:C10,1.400
C9-N11,1.394
N11-C12,1.451
C12-C13,1.517
C13-C14,1.501
C14=O15,1.208
C13-C16,1.531
C3-C17,1.522
C17-F18,1.340
C17-F19,1.343
C17-F20,1.333
C10:C5,1.391
C16-C8,1.509

angle,value (degrees)
N1-C2-C3,111.0
C2-C3-N4,110.9
C2-C3-C17,111.2
N4-C3-C17,110.9
C3-N4-C5,122.0
N4-C5-C6,119.0
N4-C5-C10,122.0
C6-C5-C10,119.0
C5-C6-C7,119.6
C6-C7-C8,122.3
C7-C8-C9,117.9
C7-C8-C16,121.0
C9-C8-C16,121.1
C8-C9-C10,120.3